Computed forces (±9 kJ/mol/nm), one bond to hydrogen stretched or pressed. Atoms in the order of the SMILES, hydrogens last

molecule             bond    relaxed length (nm)  length (nm)  force on H, away from its neighbour (kJ/mol/nm)  energy above the relaxed shape (kJ/mol)
COC(=O)C[C@H](N)C#N  C1–H12  0.1085               0.1410       -4537                                            99.8